**Effects of one substituent (computed, gas phase, 298.15 K, ±2 kJ/mol)**

**Bond dissociation enthalpy**

| substituent | molecule | product | bond dissociation enthalpy (kJ/mol) |
| --- | --- | --- | --- |
| 4-methylphenyl | Cc1ccc(C=C=CCN)cc1 | Cc1ccc([C]=C=CCN)cc1 + [H] | 362 |
| methylthio | CSC=C=CCN | CS[C]=C=CCN + [H] | 372 |
| H | C=C=CCN | [CH]=C=CCN + [H] | 377 |
| amino | NC=C=CCN | N[C]=C=CCN + [H] | 379 |
| oxiranyl | NCC=C=CC1CO1 | NCC=C=[C]C1CO1 + [H] | 382 |
| formyl | NCC=C=CC=O | NCC=C=[C]C=O + [H] | 385 |
| phenoxy | NCC=C=COc1ccccc1 | NCC=C=[C]Oc1ccccc1 + [H] | 403 |

**Deprotonation enthalpy**

| substituent | molecule | product | deprotonation enthalpy (kJ/mol) |
| --- | --- | --- | --- |
| hydroxy | O=C(O)COC(=O)NCO | O=C(O)[CH-]OC(=O)NCO | 1481 |
| mercapto | O=C(O)COC(=O)NCS | O=C(O)[CH-]OC(=O)NCS | 1493 |
| bromo | O=C(O)COC(=O)NCBr | O=C(O)[CH-]OC(=O)NCBr | 1504 |
| benzyl | O=C(O)COC(=O)NCCc1ccccc1 | O=C(O)[CH-]OC(=O)NCCc1ccccc1 | 1507 |
| methylthio | CSCNC(=O)OCC(=O)O | CSCNC(=O)O[CH-]C(=O)O | 1511 |
| trifluoromethyl | O=C(O)COC(=O)NCC(F)(F)F | O=C(O)[CH-]OC(=O)NCC(F)(F)F | 1512 |
| phenyl | O=C(O)COC(=O)NCc1ccccc1 | O=C(O)[CH-]OC(=O)NCc1ccccc1 | 1515 |
| formyl | O=CCNC(=O)OCC(=O)O | O=CCNC(=O)O[CH-]C(=O)O | 1518 |
| ethynyl | C#CCNC(=O)OCC(=O)O | C#CCNC(=O)O[CH-]C(=O)O | 1524 |
| dimethylamino | CN(C)CNC(=O)OCC(=O)O | CN(C)CNC(=O)O[CH-]C(=O)O | 1526 |
| ethyl | CCCNC(=O)OCC(=O)O | CCCNC(=O)O[CH-]C(=O)O | 1530 |
| H | CNC(=O)OCC(=O)O | CNC(=O)O[CH-]C(=O)O | 1533 |

**Proton affinity**

| substituent | molecule | product | proton affinity (kJ/mol) |
| --- | --- | --- | --- |
| trifluoromethyl | FC(F)(F)c1cncc(C(F)(F)F)c1 | FC(F)(F)c1c[nH+]cc(C(F)(F)F)c1 | 857 |
| methylsulfonyl | CS(=O)(=O)c1cncc(C(F)(F)F)c1 | CS(=O)(=O)c1c[nH+]cc(C(F)(F)F)c1 | 864 |
| formyl | O=Cc1cncc(C(F)(F)F)c1 | O=Cc1c[nH+]cc(C(F)(F)F)c1 | 870 |
| chloro | FC(F)(F)c1cncc(Cl)c1 | FC(F)(F)c1c[nH+]cc(Cl)c1 | 872 |
| carboxy | O=C(O)c1cncc(C(F)(F)F)c1 | O=C(O)c1c[nH+]cc(C(F)(F)F)c1 | 878 |
| carbamoyl | NC(=O)c1cncc(C(F)(F)F)c1 | NC(=O)c1c[nH+]cc(C(F)(F)F)c1 | 887 |
| ethynyl | C#Cc1cncc(C(F)(F)F)c1 | C#Cc1c[nH+]cc(C(F)(F)F)c1 | 887 |
| hydroxy | Oc1cncc(C(F)(F)F)c1 | Oc1c[nH+]cc(C(F)(F)F)c1 | 894 |
| acetoxy | CC(=O)Oc1cncc(C(F)(F)F)c1 | CC(=O)Oc1c[nH+]cc(C(F)(F)F)c1 | 901 |
| vinyl | C=Cc1cncc(C(F)(F)F)c1 | C=Cc1c[nH+]cc(C(F)(F)F)c1 | 903 |
| acetamido | CC(=O)Nc1cncc(C(F)(F)F)c1 | CC(=O)Nc1c[nH+]cc(C(F)(F)F)c1 | 916 |
| benzyl | FC(F)(F)c1cncc(Cc2ccccc2)c1 | FC(F)(F)c1c[nH+]cc(Cc2ccccc2)c1 | 921 |